**Calculated conformers (gas phase, atoms numbered as in the SMILES, hydrogens last, ±0.4 kJ/mol)**

C[C@H]1C[C@@H](CCO)[C@@H]2[C@H](Oc3ccno3)CCS[C@]2(P(C)C)N1

{"conformer": "1", "shape": "C3-C4-C5-C6 -53°; C4-C5-C6-O7 -166°; C5-C6-O7-H35 -174°; C8-C9-O10-C11 160°; C9-O10-C11-C12 172°; C1 on C2 equatorial; C5 on C4 equatorial; C9 on C8 equatorial; S18 on C19 axial; P20 on C19 equatorial; C4 on C8 axial; O10 on C9 equatorial; P20 on C19 axial; N23 on C19 equatorial", "relative_energy_kj_per_mol": 0.0}
{"conformer": "2", "shape": "C3-C4-C5-C6 70°; C4-C5-C6-O7 -171°; C5-C6-O7-H35 -158°; C8-C9-O10-C11 80°; C9-O10-C11-C12 11°", "relative_energy_kj_per_mol": 11.3}
{"conformer": "3", "shape": "C3-C4-C5-C6 -59°; C4-C5-C6-O7 -57°; C5-C6-O7-H35 -176°; C8-C9-O10-C11 163°; C9-O10-C11-C12 169°", "relative_energy_kj_per_mol": 16.4}
{"conformer": "4", "shape": "C3-C4-C5-C6 72°; C4-C5-C6-O7 -166°; C5-C6-O7-H35 -166°; C8-C9-O10-C11 154°; C9-O10-C11-C12 -7°", "relative_energy_kj_per_mol": 19.5}
{"conformer": "5", "shape": "C3-C4-C5-C6 47°; C4-C5-C6-O7 60°; C5-C6-O7-H35 178°; C8-C9-O10-C11 158°; C9-O10-C11-C12 178°", "relative_energy_kj_per_mol": 25.1}

C[C@H]1C[C@@H](CCO)CCN1C(F)F

{"conformer": "1", "shape": "C3-C4-C5-C6 -61°; C4-C5-C6-O7 -55°; C5-C6-O7-H25 -64°; C9-N10-C11-F12 -60°; C1 on C2 equatorial; C5 on C4 equatorial; C11 on N10 equatorial", "relative_energy_kj_per_mol": 0.0}
{"conformer": "2", "shape": "C3-C4-C5-C6 -175°; C4-C5-C6-O7 173°; C5-C6-O7-H25 177°; C9-N10-C11-F12 -60°; C1 on C2 equatorial; C5 on C4 equatorial; C11 on N10 equatorial", "relative_energy_kj_per_mol": 1.9}
{"conformer": "3", "shape": "C3-C4-C5-C6 -174°; C4-C5-C6-O7 172°; C5-C6-O7-H25 63°; C9-N10-C11-F12 -60°; C1 on C2 equatorial; C5 on C4 equatorial; C11 on N10 equatorial", "relative_energy_kj_per_mol": 2.7}
{"conformer": "4", "shape": "C3-C4-C5-C6 -64°; C4-C5-C6-O7 -172°; C5-C6-O7-H25 -62°; C9-N10-C11-F12 -61°; C1 on C2 equatorial; C5 on C4 equatorial; C11 on N10 equatorial", "relative_energy_kj_per_mol": 2.9}
{"conformer": "5", "shape": "C3-C4-C5-C6 -177°; C4-C5-C6-O7 56°; C5-C6-O7-H25 64°; C9-N10-C11-F12 157°; C1 on C2 equatorial; C5 on C4 equatorial; C11 on N10 equatorial", "relative_energy_kj_per_mol": 3.5}

C[C@H]1C[C@H](CCO)CCO1

{"conformer": "1", "shape": "C3-C4-C5-C6 178°; C4-C5-C6-O7 -58°; C5-C6-O7-H22 -176°; C1 on C2 axial; C5 on C4 equatorial", "relative_energy_kj_per_mol": 0.0}
{"conformer": "2", "shape": "C3-C4-C5-C6 177°; C4-C5-C6-O7 82°; C5-C6-O7-H22 179°; C1 on C2 equatorial; C5 on C4 axial", "relative_energy_kj_per_mol": 0.3}
{"conformer": "3", "shape": "C3-C4-C5-C6 61°; C4-C5-C6-O7 61°; C5-C6-O7-H22 -68°; C1 on C2 axial; C5 on C4 equatorial", "relative_energy_kj_per_mol": 2.4}
{"conformer": "4", "shape": "C3-C4-C5-C6 178°; C4-C5-C6-O7 -62°; C5-C6-O7-H22 68°; C1 on C2 axial; C5 on C4 equatorial", "relative_energy_kj_per_mol": 2.6}
{"conformer": "5", "shape": "C3-C4-C5-C6 175°; C4-C5-C6-O7 -175°; C5-C6-O7-H22 -176°; C1 on C2 axial; C5 on C4 equatorial", "relative_energy_kj_per_mol": 3.3}

C[C@H]1C[C@H](CCOCCO)C[C@](CO)(C(=O)O)C1

{"conformer": "1", "shape": "C3-C4-C5-C6 171°; C4-C5-C6-O7 -51°; C5-C6-O7-C8 -62°; C6-O7-C8-C9 -69°; O7-C8-C9-O10 -53°; C1 on C2 equatorial; C5 on C4 axial; C13 on C12 equatorial; C15 on C12 axial; hydrogen bond O10-H···O7 2.26 Å", "relative_energy_kj_per_mol": 0.0}
{"conformer": "2", "shape": "C3-C4-C5-C6 57°; C4-C5-C6-O7 60°; C5-C6-O7-C8 -179°; C6-O7-C8-C9 -173°; O7-C8-C9-O10 61°", "relative_energy_kj_per_mol": 1.6}
{"conformer": "3", "shape": "C3-C4-C5-C6 56°; C4-C5-C6-O7 58°; C5-C6-O7-C8 -179°; C6-O7-C8-C9 -175°; O7-C8-C9-O10 61°", "relative_energy_kj_per_mol": 7.3}
{"conformer": "4", "shape": "C3-C4-C5-C6 57°; C4-C5-C6-O7 58°; C5-C6-O7-C8 -179°; C6-O7-C8-C9 -178°; O7-C8-C9-O10 179°; hydrogen bond O14-H···O16 2.15 Å", "relative_energy_kj_per_mol": 7.5}